**Proton affinities of CN(C)N1CCC(C(N)=O)C1 (computed, isolated molecules, 298.15 K, from a machine-learned potential, ±2 kJ/mol)**

{"ion_formed": "C[NH+](C)N1CCC(C(N)=O)C1", "atom": "N", "proton_affinity_kj_per_mol": 998}
{"ion_formed": "CN(C)[NH+]1CCC(C(N)=O)C1", "atom": "N", "proton_affinity_kj_per_mol": 992}